**Bond strengths of C=CC(C=C)SC=Cc1ccc(C#N)cc1, computed (gas phase, 298.15 K, machine-learned potential, ±0.6 kcal/mol)**

bond: radicals formed, bond dissociation enthalpy (kcal/mol)
- C-C: C=CC(C=C)SC=Cc1cc[c]cc1 + [C]#N, 134.6
- C-C: [CH]=CSC(C=C)C=C + N#Cc1cc[c]cc1, 118.0
- C-H: C=CC(C=C)SC=Cc1c[c]c(C#N)cc1 + [H], 114.3
- C-H: [CH]=CC(C=C)SC=Cc1ccc(C#N)cc1 + [H], 111.6
- C-H: C=CC(C=C)SC=Cc1[c]cc(C#N)cc1 + [H], 111.1
- C-H: C=[C]C(C=C)SC=Cc1ccc(C#N)cc1 + [H], 106.8
- C-H: C=CC(C=C)SC=[C]c1ccc(C#N)cc1 + [H], 103.7
- C-H: C=CC(C=C)S[C]=Cc1ccc(C#N)cc1 + [H], 102.9
- C-S: C=CC([S])C=C + [CH]=Cc1ccc(C#N)cc1, 87.2
- C-C: [CH]=C + C=C[CH]SC=Cc1ccc(C#N)cc1, 82.8
- C-H: C=C[C](C=C)SC=Cc1ccc(C#N)cc1 + [H], 75.8
- C-S: C=C[CH]C=C + N#Cc1ccc(C=C[S])cc1, 41.4